# Calculated bond lengths and angles (gas phase, atoms numbered as in the SMILES, hydrogens last)

## FC(F)(F)O[C@]12CCCC[C@H]1CCOC2

bond: length (Å)
F1-C2: 1.327
C2-F3: 1.342
C2-F4: 1.341
C2-O5: 1.331
O5-C6: 1.474
C6-C7: 1.526
C7-C8: 1.528
C8-C9: 1.522
C9-C10: 1.523
C10-C11: 1.530
C11-C12: 1.538
C12-C13: 1.529
C13-O14: 1.419
O14-C15: 1.412
C11-C6: 1.529
C15-C6: 1.542

angle: value (degrees)
F1-C2-F3: 107.7
F1-C2-F4: 107.2
F1-C2-O5: 108.2
F3-C2-F4: 106.2
F3-C2-O5: 114.0
F4-C2-O5: 113.2
C2-O5-C6: 122.0
O5-C6-C7: 111.6
O5-C6-C11: 102.1
O5-C6-C15: 108.7
C7-C6-C11: 111.2
C7-C6-C15: 112.3
C11-C6-C15: 110.5
C6-C7-C8: 112.0

## C[C@H](CSc1cnc(C#N)nn1)Oc1snc([N+](=O)[O-])c1C#N

bond: length (Å)
C1-C2: 1.508
C2-C3: 1.525
C3-S4: 1.807
S4-C5: 1.749
C5:C6: 1.413
C6:N7: 1.309
N7:C8: 1.348
C8-C9: 1.442
C9#N10: 1.156
C8:N11: 1.323
N11:N12: 1.337
C2-O13: 1.442
O13-C14: 1.324
C14:S15: 1.723
S15:N16: 1.644
N16:C17: 1.300
C17-N18: 1.469
N18=O19: 1.223
N18-O20: 1.213
C17:C21: 1.417
C21-C22: 1.420
C22#N23: 1.159
N12:C5: 1.322
C21:C14: 1.381

angle: value (degrees)
C1-C2-C3: 114.2
C1-C2-O13: 106.3
C3-C2-O13: 109.7
C2-C3-S4: 113.5
C3-S4-C5: 101.7
S4-C5-C6: 118.2
S4-C5-N12: 120.8
C6-C5-N12: 121.0
C5-C6-N7: 120.6
C6-N7-C8: 114.6
N7-C8-C9: 117.0
N7-C8-N11: 127.1
C9-C8-N11: 115.9
C8-C9-N10: 179.1

## C#CCC(=O)CN(C)C

bond: length (Å)
C1#C2: 1.205
C2-C3: 1.459
C3-C4: 1.525
C4=O5: 1.208
C4-C6: 1.516
C6-N7: 1.451
N7-C8: 1.452
N7-C9: 1.453

angle: value (degrees)
C1-C2-C3: 178.3
C2-C3-C4: 112.1
C3-C4-O5: 121.2
C3-C4-C6: 116.5
O5-C4-C6: 122.3
C4-C6-N7: 111.0
C6-N7-C8: 110.8
C6-N7-C9: 110.3
C8-N7-C9: 110.6

## O/N=C(/CC1CC1)c1ccc(F)cc1

bond: length (Å)
O1-N2: 1.406
N2=C3: 1.282
C3-C4: 1.504
C4-C5: 1.510
C5-C6: 1.500
C6-C7: 1.506
C3-C8: 1.482
C8:C9: 1.396
C9:C10: 1.390
C10:C11: 1.382
C11-F12: 1.342
C11:C13: 1.383
C13:C14: 1.388
C7-C5: 1.500
C14:C8: 1.397

angle: value (degrees)
O1-N2-C3: 112.9
N2-C3-C4: 115.1
N2-C3-C8: 126.2
C4-C3-C8: 118.7
C3-C4-C5: 111.8
C4-C5-C6: 118.9
C4-C5-C7: 118.2
C6-C5-C7: 60.3
C5-C6-C7: 59.9
C6-C7-C5: 59.9
C3-C8-C9: 119.5
C3-C8-C14: 121.6
C9-C8-C14: 118.8
C8-C9-C10: 121.1

## O/N=C(\CC1CC1)c1ccc(F)cc1

bond: length (Å)
O1-N2: 1.403
N2=C3: 1.284
C3-C4: 1.504
C4-C5: 1.512
C5-C6: 1.501
C6-C7: 1.506
C3-C8: 1.482
C8:C9: 1.402
C9:C10: 1.385
C10:C11: 1.386
C11-F12: 1.343
C11:C13: 1.379
C13:C14: 1.392
C7-C5: 1.501
C14:C8: 1.396

angle: value (degrees)
O1-N2-C3: 112.6
N2-C3-C4: 124.0
N2-C3-C8: 115.7
C4-C3-C8: 120.3
C3-C4-C5: 111.5
C4-C5-C6: 118.4
C4-C5-C7: 118.8
C6-C5-C7: 60.2
C5-C6-C7: 59.9
C6-C7-C5: 59.9
C3-C8-C9: 120.7
C3-C8-C14: 120.9
C9-C8-C14: 118.4
C8-C9-C10: 121.1

## CC(=O)c1cccc(/C=C\CBr)c1

bond: length (Å)
C1-C2: 1.507
C2=O3: 1.214
C2-C4: 1.497
C4:C5: 1.396
C5:C6: 1.387
C6:C7: 1.391
C7:C8: 1.397
C8-C9: 1.471
C9=C10: 1.341
C10-C11: 1.482
C11-Br12: 1.968
C8:C13: 1.398
C13:C4: 1.393

angle: value (degrees)
C1-C2-O3: 121.2
C1-C2-C4: 118.5
O3-C2-C4: 120.3
C2-C4-C5: 118.6
C2-C4-C13: 121.6
C5-C4-C13: 119.7
C4-C5-C6: 119.9
C5-C6-C7: 120.1
C6-C7-C8: 120.8
C7-C8-C9: 119.4
C7-C8-C13: 118.6
C9-C8-C13: 122.0
C8-C9-C10: 127.0
C9-C10-C11: 125.6